Enthalpies of isomers (computed, gas phase, 298.15 K)

C8H8N2O (±0.5 kcal/mol)

isomer: enthalpy above the lowest of these (kcal/mol)
- C=CO[C@@H](C#N)/C=C/CC#N: 57.8
- O=CN1C[C@@H]1c1ccncc1: 34.7
- N#CCC(=N)Cc1ccco1: 31.5
- N#C[C@@H](CO)c1ccncc1: 17.6
- C=Cc1ccc(C(N)=O)nc1: 0.0

C13H15ClO3 (±0.3 kcal/mol)

- CO[C@@H]1[C@H](Cl)CC[C@@H]1OC(=O)c1ccccc1: 3.3
- CO[C@@H]1[C@@H](OC(=O)c2ccccc2)CC[C@@H]1Cl: 1.6
- CO[C@H]1[C@@H](OC(=O)c2ccccc2)CC[C@@H]1Cl: 1.2
- CO[C@@H]1[C@@H](Cl)CC[C@H]1OC(=O)c1ccccc1: 0.0

C6H12N2O (±0.19 kcal/mol)

- N[C@@H]1CC[C@@H](/C=N\O)C1: 1.0
- N[C@@H]1CC[C@H](/C=N\O)C1: 0.4
- N[C@@H]1CC[C@@H](/C=N/O)C1: 0.3
- N[C@@H]1CC[C@H](/C=N/O)C1: 0.0

C12H14N2O2 (±0.3 kcal/mol)

- C=C(CO/C=C/NC(C)=O)c1ccncc1: 5.6
- C=C(CO/C=C\NC(C)=O)c1ccncc1: 0.0